A relaxed molecule, computed positions (bohr). Atoms in the order of the SMILES, hydrogens last

Positions:
C1 1.256 2.456 -3.817
N2 0.811 1.303 -1.362
C3 -1.441 2.074 -0.196
C4 -1.995 1.887 2.265
C5 -0.261 0.906 4.271
N6 -0.591 -1.829 4.663
C7 1.562 -1.307 -1.102
C8 0.164 -3.145 -2.809
F9 -2.342 -2.940 -2.584
F10 0.709 -2.806 -5.266
F11 0.798 -5.526 -2.238
H12 1.295 4.500 -3.605
H13 -0.183 1.961 -5.218
H14 3.084 1.843 -4.532
H15 -2.809 2.945 -1.455
H16 -3.851 2.523 2.840
H17 -0.578 1.996 5.999
H18 1.693 1.233 3.691
H19 -2.442 -2.225 4.926
H20 0.324 -2.386 6.249
H21 1.227 -1.958 0.821
H22 3.566 -1.507 -1.540

SMILES: CN(/C=C\CN)CC(F)(F)F